## Molecules in contact, computed (isolated molecules, best geometry found, against the relaxed molecules far apart, ±0.4 kJ/mol)

pair                             binding energy (kJ/mol)  closest contact
[SiH3]C/C=C/S with N             15.8                     H···N 2.28 Å
COC(=O)CO with CN                34.5                     H···N 1.85 Å
c1cc[nH+]cc1 with CC(C)(C)C      31.8                     H···H 2.11 Å
CC(N)(O)O with C=C               13.6                     H···H 2.43 Å
N#C[C@@H](O)CO with N#Cc1ccccc1  35.1                     H···N 2.00 Å
NCCCCl with C#C                  13.9                     N···H 2.25 Å